Electron affinities of radicals (calculated, isolated molecules, 298.15 K, ±2 kJ/mol)

radical: anion, electron affinity (kJ/mol)
- C=C(C)C1C2[C](C=O)C21: C=C(C)C1C2[C-](C=O)C12, 131
- C=C(C)C1C2C(C[O])C12: C=C(C)C1C2C(C[O-])C12, 194